Computed enthalpies of isomers of C12H14OSi (gas phase, 298.15 K, ±0.03 eV):

{"isomer": "C=C/C=C(\\[SiH3])C(=O)Cc1ccccc1", "enthalpy_above_the_lowest_of_these_ev": 0.107}
{"isomer": "[SiH3][C@@H]1C=C[C@@H](Oc2ccccc2)C=C1", "enthalpy_above_the_lowest_of_these_ev": 0.366}
{"isomer": "C=C/C=C(\\Cc1ccccc1)C(=O)[SiH3]", "enthalpy_above_the_lowest_of_these_ev": 0.427}
{"isomer": "C=C/C=C(\\[SiH3])C(=O)c1ccc(C)cc1", "enthalpy_above_the_lowest_of_these_ev": 0.000}